Electron affinities of radicals, calculated (isolated molecules, 298.15 K, ±0.03 eV):

radical: anion | electron affinity (eV)
[C]#Cc1cccc(CCOC(C)=O)c1: [C-]#Cc1cccc(CCOC(C)=O)c1 | 3.291
C#Cc1cccc(CCOC([CH2])=O)c1: C#Cc1cccc(CCOC([CH2-])=O)c1 | 1.978
[CH2]C(=O)N1CCC(CC)CC1=O: [CH2-]C(=O)N1CCC(CC)CC1=O | 1.902
CCC1[CH]C(=O)N(C(C)=O)CC1: CCC1[CH-]C(=O)N(C(C)=O)CC1 | 2.082
COC(=O)c1cc(C([O])=O)cc(C(C)C)c1: COC(=O)c1cc(C(=O)[O-])cc(C(C)C)c1 | 3.769